# Geometry (computed, gas phase, Å, at the energy minimum)

28
C11H13NO3
H 1.111 0.928 -0.859
H 3.408 -4.168 0.926
C -0.778 -0.152 0.884
C 0.601 -0.628 0.552
H 0.350 -2.315 1.827
C -2.305 1.740 0.797
C 2.764 -3.583 1.580
O -2.997 1.781 -0.469
C -2.456 2.624 -1.364
H -4.270 2.808 -2.464
H 3.341 0.015 -1.329
H -2.913 1.100 1.424
H 1.923 -4.204 1.882
C 2.293 -2.332 0.896
H -2.806 3.365 -3.320
H -2.245 2.753 1.182
N -1.005 1.183 0.689
C 1.437 0.034 -0.345
O -1.632 -0.900 1.320
C 1.030 -1.809 1.155
C -3.216 2.616 -2.653
H 4.101 -2.054 -0.225
H -0.285 1.768 0.308
C 2.696 -0.487 -0.622
C 3.120 -1.655 -0.003
O -1.469 3.283 -1.137
H 3.337 -3.340 2.476
H -3.137 1.629 -3.106
SMILES: CC(=O)OCNC(=O)c1cccc(C)c1

25
C10H10FNO3
C 3.140 2.622 0.235
C 1.609 0.308 -0.076
H 3.744 3.504 0.381
C 3.244 1.563 1.122
C 2.505 0.406 0.988
H -0.643 -2.923 -0.854
H -3.515 -0.831 2.043
N -0.309 -0.903 -0.943
F 4.099 1.670 2.149
C 1.487 1.357 -0.986
C -1.202 -2.008 -1.001
H -1.731 -2.000 -1.949
H -4.477 -2.028 1.191
C -3.063 -0.989 -0.018
O 1.185 -1.983 0.379
C -4.042 -1.034 1.113
C 0.825 -0.964 -0.177
H 2.613 -0.412 1.684
H 0.826 1.276 -1.838
H -4.813 -0.289 0.955
O -3.039 -0.157 -0.893
O -2.175 -1.995 0.061
H 2.166 3.314 -1.541
H -0.688 -0.008 -1.195
C 2.254 2.506 -0.829
SMILES: CC(=O)OCNC(=O)c1cccc(F)c1